Geometry of CS(=O)(=O)[C@@H]1CCN(CN)C(=O)C1, C7H14N2O3S, computed (isolated molecules, Å, at the energy minimum):

27
C7H14N2O3S
H 0.8661 -3.6125 -0.3793
H 1.5122 -3.0535 1.7879
H 2.3044 -2.7917 -1.0037
H -0.0716 0.4726 -2.0847
H -1.6845 -0.0923 1.2293
H -1.6150 2.9013 1.8806
H 0.3024 1.3410 0.8147
C 1.5576 -2.7926 -0.2120
H -1.9120 -0.3042 -0.5042
C -2.2751 2.7558 1.0298
C 1.5013 -0.3936 -0.8991
H 2.0252 -0.7188 -1.7980
O -0.4128 3.5904 -0.5738
C -1.1615 -0.1761 0.2793
H 1.1464 1.6236 -1.5251
H 2.8572 -2.2635 1.2747
O -0.7918 -2.4128 0.9961
O -2.2012 2.1275 -1.4899
H -2.8363 3.6659 0.8306
N 2.2075 -3.0054 1.0556
C -0.3640 -1.4663 0.3515
H 2.2602 -0.0447 -0.1891
S -1.3092 2.4805 -0.4226
C -0.3148 1.0448 -0.0376
N 0.7979 -1.5451 -0.3508
C 0.5655 0.7471 -1.2428
H -2.9540 1.9224 1.1826

Rotational constants (GHz): 1.656, 0.379, 0.345